**Enthalpies of isomers, calculated (isolated molecules, 298.15 K)**

C8H16N2O3SSi (±0.011 eV):

{"isomer": "C[Si](C)(C)[C@]1(C#N)N[C@H](S(C)(=O)=O)CO1", "relative_enthalpy_ev": 0.000}
{"isomer": "C[Si](C)(C)[C@]1(C#N)N[C@@H](S(C)(=O)=O)CO1", "relative_enthalpy_ev": 0.029}

C13H22BrNO3 (±0.03 eV):

{"isomer": "CC(C)[C@]12CC[C@H]1COC[C@]2(Br)C[C@@H](O)C(N)=O", "relative_enthalpy_ev": 0.000}
{"isomer": "CC(=O)[C@H]1[C@H](CN)[C@H]1O[C@@]1(Br)C[C@H](C)CCCO1", "relative_enthalpy_ev": 0.620}

C6H11NO2 (±0.008 eV):

{"isomer": "C[C@H]1CC[C@H]([N+](=O)[O-])C1", "relative_enthalpy_ev": 0.000}
{"isomer": "C[C@H]1CC[C@@H]([N+](=O)[O-])C1", "relative_enthalpy_ev": 0.001}

C6H10OS (±0.008 eV):

{"isomer": "C=CC/C(O)=C/SC", "relative_enthalpy_ev": 0.000}
{"isomer": "C=CC/C(O)=C\\SC", "relative_enthalpy_ev": 0.168}